Calculated electron affinities of radicals (isolated molecules, 298.15 K, machine-learned potential, ±2 kJ/mol)

| radical | anion | electron affinity (kJ/mol) |
| --- | --- | --- |
| CSc1cc2ccc(C[NH])cc2o1 | CSc1cc2ccc(C[NH-])cc2o1 | 110.6 |
| [CH2]S(=O)(=O)c1ccc2cc(O)oc2c1 | [CH2-]S(=O)(=O)c1ccc2cc(O)oc2c1 | 226.7 |
| [CH2]S(=O)(=O)c1ccc2ccoc2c1 | [CH2-]S(=O)(=O)c1ccc2ccoc2c1 | 230.8 |
| [CH2]S(=O)(=O)c1ccc2cc(CO)oc2c1 | [CH2-]S(=O)(=O)c1ccc2cc(CO)oc2c1 | 237.4 |
| [CH2]S(=O)(=O)c1ccc2cc(F)oc2c1 | [CH2-]S(=O)(=O)c1ccc2cc(F)oc2c1 | 238.4 |
| [CH2]S(=O)(=O)c1ccc2cc(Br)oc2c1 | [CH2-]S(=O)(=O)c1ccc2cc(Br)oc2c1 | 241.7 |
| [CH2]S(=O)(=O)c1ccc2cc(C(F)(F)F)oc2c1 | [CH2-]S(=O)(=O)c1ccc2cc(C(F)(F)F)oc2c1 | 255.4 |
| [CH2]S(=O)(=O)c1ccc2cc(S(C)(=O)=O)oc2c1 | [CH2-]S(=O)(=O)c1ccc2cc(S(C)(=O)=O)oc2c1 | 262.4 |
| CS(=O)(=O)c1ccc2cc(C[O])oc2c1 | CS(=O)(=O)c1ccc2cc(C[O-])oc2c1 | 263.2 |
| [CH2]S(=O)(=O)c1ccc2cc([N+](=O)[O-])oc2c1 | [CH2-]S(=O)(=O)c1ccc2cc([N+](=O)[O-])oc2c1 | 273.8 |
| [CH2]S(=O)(=O)c1cc2ccc(S(C)(=O)=O)cc2o1 | [CH2-]S(=O)(=O)c1cc2ccc(S(C)(=O)=O)cc2o1 | 288.6 |
| CS(=O)(=O)c1ccc2cc([O])oc2c1 | CS(=O)(=O)c1ccc2cc([O-])oc2c1 | 293.4 |